Bond strengths of Cc1cccc(S(=O)(=O)NCC(C)C)c1, computed (isolated molecules, 298.15 K, ±3 kJ/mol)

bond	radicals formed	bond dissociation enthalpy (kJ/mol)
N-S	Cc1cccc([S](=O)=O)c1 + CC(C)C[NH]	311
C-C	[CH2]NS(=O)(=O)c1cccc(C)c1 + isopropyl radical, C[CH]C	352
C-S	Cc1c[c]ccc1 + CC(C)CN[S](=O)=O	355
C-C	C[CH]CNS(=O)(=O)c1cccc(C)c1 + methyl radical, [CH3]	373
C-H	[CH2]c1cccc(S(=O)(=O)NCC(C)C)c1 + hydrogen atom, [H]	377
C-N	Cc1cccc(S([NH])(=O)=O)c1 + [CH2]C(C)C	378
C-H	Cc1cccc(S(=O)(=O)N[CH]C(C)C)c1 + hydrogen atom, [H]	398
C-H	C[C](C)CNS(=O)(=O)c1cccc(C)c1 + hydrogen atom, [H]	407
C-H	[CH2]C(C)CNS(=O)(=O)c1cccc(C)c1 + hydrogen atom, [H]	426
N-H	Cc1cccc(S(=O)(=O)[N]CC(C)C)c1 + hydrogen atom, [H]	428
C-C	methyl radical, [CH3] + CC(C)CNS(=O)(=O)c1c[c]ccc1	435
C-H	Cc1[c]ccc(S(=O)(=O)NCC(C)C)c1 + hydrogen atom, [H]	472
C-H	Cc1c[c]cc(S(=O)(=O)NCC(C)C)c1 + hydrogen atom, [H]	472
C-H	Cc1[c]c(S(=O)(=O)NCC(C)C)ccc1 + hydrogen atom, [H]	477
C-H	Cc1cc[c]c(S(=O)(=O)NCC(C)C)c1 + hydrogen atom, [H]	479